One bond to hydrogen stretched or pressed, calculated positions (Å) and forces (eV/Å, ±0.009). Atoms in the order of the SMILES, hydrogens last

molecule,bond,relaxed length (Å),length (Å),"force on H, away from its neighbour (eV/Å)",energy above the relaxed shape (eV)
O=C(O)CCSC(=O)Cc1ccco1,C4–H16,1.08,0.95,6.46,0.37
C#CC[C@](N)(C#N)C(C)(C)C,N5–H15,1.02,1.11,-3.18,0.18
NC(=O)CCCCCO,N1–H10,1.00,0.92,4.94,0.18
Cc1ccc(/C=C\[C@H]2C[C@H]2S(C)(=O)=O)cc1,C6–H22,1.08,0.95,6.59,0.38
CC(=O)C(=N)CCF,C1–H9,1.10,1.31,-4.00,0.53
CC#CC(CC)(OC)OC,C6–H18,1.09,1.31,-3.96,0.53

O=C(O)CCSC(=O)Cc1ccco1

Positions:
O1 -1.34 1.45 -3.81
C2 -2.00 0.99 -2.91
O3 -2.85 -0.04 -3.09
C4 -2.02 1.48 -1.49
C5 -0.86 2.43 -1.20
S6 0.73 1.58 -1.21
C7 0.67 0.89 0.41
O8 -0.26 1.03 1.17
C9 1.94 0.12 0.78
C10 1.64 -1.12 1.53
C11 1.83 -1.50 2.81
C12 1.29 -2.83 2.92
C13 0.81 -3.14 1.70
O14 1.02 -2.11 0.83
H15 -2.79 -0.27 -4.03
H16 -2.02 0.74 -0.89
H17 -2.97 2.00 -1.35
H18 -0.79 3.20 -1.97
H19 -0.98 2.88 -0.23
H20 2.51 -0.09 -0.13
H21 2.54 0.78 1.40
H22 2.29 -0.91 3.59
H23 1.26 -3.45 3.80
H24 0.33 -4.00 1.29

Forces:
O1 -0.02 -0.02 0.00
C2 0.03 0.11 -0.09
O3 0.00 -0.01 -0.01
C4 -0.04 4.81 -3.86
C5 0.00 0.05 -0.08
S6 -0.01 0.00 0.00
C7 0.01 -0.01 -0.01
O8 -0.02 0.00 0.00
C9 0.00 0.02 0.00
C10 0.00 -0.02 0.01
C11 0.00 -0.01 0.01
C12 0.01 0.04 -0.02
C13 0.01 0.03 -0.01
O14 -0.01 -0.03 0.01
H15 0.00 0.00 0.04
H16 0.03 -5.03 4.05
H17 0.01 0.07 -0.07
H18 0.01 0.01 0.01
H19 0.00 0.00 0.01
H20 0.00 0.00 0.00
H21 0.00 0.00 0.00
H22 0.00 0.00 0.00
H23 0.00 -0.01 0.02
H24 -0.01 -0.01 0.00

C#CC[C@](N)(C#N)C(C)(C)C

Positions:
C1 0.76 3.74 1.15
C2 0.51 2.80 0.44
C3 0.20 1.63 -0.38
C4 0.13 0.34 0.45
N5 -0.92 0.53 1.45
C6 1.45 0.13 1.10
N7 2.46 -0.06 1.63
C8 -0.20 -0.92 -0.43
C9 -1.49 -0.70 -1.21
C10 0.95 -1.20 -1.40
C11 -0.37 -2.13 0.48
H12 1.00 4.57 1.76
H13 -0.77 1.77 -0.85
H14 0.95 1.52 -1.17
H15 -0.73 1.48 2.00
H16 -0.89 -0.21 2.14
H17 -1.79 -1.64 -1.67
H18 -1.36 0.03 -2.01
H19 -2.29 -0.36 -0.56
H20 1.10 -0.38 -2.10
H21 0.70 -2.09 -1.99
H22 1.88 -1.40 -0.88
H23 -1.26 -2.04 1.10
H24 -0.49 -3.03 -0.13
H25 0.50 -2.28 1.13

Forces:
C1 0.00 0.02 0.02
C2 -0.01 -0.04 -0.05
C3 0.03 0.02 0.01
C4 0.05 0.08 0.07
N5 0.33 2.62 1.35
C6 0.03 -0.01 0.01
N7 -0.03 0.01 -0.02
C8 -0.02 0.02 0.01
C9 -0.01 -0.01 0.02
C10 0.00 -0.02 0.00
C11 -0.02 -0.02 0.01
H12 0.00 0.01 0.00
H13 0.00 0.00 0.00
H14 -0.01 0.00 0.00
H15 -0.42 -2.77 -1.51
H16 0.05 0.05 0.10
H17 0.00 0.00 0.00
H18 0.00 0.01 -0.01
H19 0.01 -0.01 0.00
H20 0.00 0.01 0.00
H21 0.00 0.01 0.01
H22 0.00 0.00 0.00
H23 0.01 0.00 -0.01
H24 0.00 0.01 0.00
H25 0.01 0.00 0.01

NC(=O)CCCCCO

Positions:
N1 0.95 0.92 -2.60
C2 1.18 0.68 -1.28
O3 1.22 1.58 -0.46
C4 1.35 -0.78 -0.91
C5 -0.02 -1.46 -0.70
C6 -0.98 -0.66 0.18
C7 -0.45 -0.36 1.58
C8 -1.16 0.82 2.22
O9 -1.04 2.01 1.46
H10 0.90 0.24 -3.22
H11 0.75 1.87 -2.88
H12 1.90 -1.31 -1.68
H13 1.94 -0.80 0.00
H14 -0.48 -1.63 -1.67
H15 0.17 -2.44 -0.26
H16 -1.20 0.29 -0.32
H17 -1.92 -1.19 0.25
H18 0.61 -0.11 1.54
H19 -0.55 -1.23 2.22
H20 -2.23 0.62 2.32
H21 -0.76 0.98 3.23
H22 -0.18 2.01 1.03

Forces:
N1 0.21 3.62 3.20
C2 -0.01 0.12 0.08
O3 0.01 -0.06 -0.03
C4 -0.01 0.02 0.00
C5 -0.02 0.00 0.00
C6 0.01 0.02 -0.02
C7 0.00 0.00 0.01
C8 0.00 0.01 -0.02
O9 0.01 -0.01 0.00
H10 -0.23 -3.66 -3.31
H11 0.02 -0.03 0.07
H12 0.01 -0.01 -0.01
H13 0.01 0.00 0.00
H14 0.00 -0.01 0.00
H15 0.01 0.00 0.00
H16 0.00 -0.02 0.01
H17 0.00 0.00 0.00
H18 -0.01 0.00 0.00
H19 0.00 0.00 0.00
H20 0.00 0.00 0.00
H21 0.00 0.00 0.01
H22 -0.01 0.00 0.01

Cc1ccc(/C=C\[C@H]2C[C@H]2S(C)(=O)=O)cc1

Positions:
C1 4.08 1.30 2.41
C2 3.10 0.58 1.52
C3 3.52 -0.45 0.68
C4 2.61 -1.11 -0.15
C5 1.26 -0.75 -0.17
C6 0.34 -1.48 -1.05
C7 -0.75 -1.00 -1.68
C8 -1.18 0.42 -1.67
C9 -2.26 0.88 -2.60
C10 -2.53 0.86 -1.12
S11 -3.70 -0.30 -0.51
C12 -2.96 -0.89 0.98
O13 -3.77 -1.40 -1.44
O14 -4.88 0.43 -0.17
C15 0.84 0.27 0.70
C16 1.75 0.92 1.53
H17 4.28 2.31 2.02
H18 5.03 0.77 2.46
H19 3.68 1.41 3.42
H20 4.56 -0.74 0.67
H21 2.96 -1.91 -0.79
H22 0.56 -2.39 -1.21
H23 -1.34 -1.68 -2.27
H24 -0.39 1.13 -1.46
H25 -2.76 0.11 -3.17
H26 -2.17 1.85 -3.06
H27 -2.57 1.80 -0.58
H28 -3.67 -1.60 1.40
H29 -2.02 -1.38 0.74
H30 -2.82 -0.06 1.66
H31 -0.20 0.53 0.75
H32 1.40 1.69 2.20

Forces:
C1 -0.02 -0.01 0.02
C2 0.01 0.00 -0.02
C3 0.00 0.02 0.02
C4 -0.06 0.00 0.00
C5 -0.02 0.13 0.04
C6 -1.47 6.07 1.03
C7 -0.02 0.15 0.03
C8 -0.05 -0.01 -0.02
C9 0.01 0.00 0.01
C10 0.02 0.01 -0.01
S11 -0.01 -0.03 -0.02
C12 0.04 -0.01 0.01
O13 0.00 0.02 0.01
O14 -0.01 0.00 0.00
C15 0.02 -0.02 -0.02
C16 0.00 0.02 0.04
H17 0.00 0.00 -0.01
H18 0.01 0.00 0.00
H19 0.01 0.00 -0.02
H20 0.01 -0.01 0.00
H21 0.01 -0.01 -0.02
H22 1.53 -6.32 -1.07
H23 0.01 -0.01 0.01
H24 0.00 0.00 0.00
H25 0.00 0.00 0.00
H26 0.00 0.00 0.00
H27 0.00 -0.01 -0.01
H28 0.00 0.00 0.00
H29 -0.03 0.02 0.01
H30 0.00 -0.01 -0.01
H31 -0.01 0.00 0.00
H32 0.01 -0.01 -0.01

CC(=O)C(=N)CCF

Positions:
C1 1.30 -1.21 -1.79
C2 0.74 -0.94 -0.42
O3 0.58 -1.81 0.41
C4 0.37 0.49 -0.08
N5 0.59 1.38 -0.97
C6 -0.24 0.71 1.27
C7 -1.69 0.27 1.31
F8 -2.43 1.05 0.43
H9 0.43 -0.85 -2.70
H10 1.52 -2.26 -1.88
H11 2.18 -0.60 -1.96
H12 0.30 2.29 -0.63
H13 0.30 0.13 2.02
H14 -0.18 1.77 1.53
H15 -1.80 -0.77 1.01
H16 -2.11 0.41 2.30

Forces:
C1 -2.30 0.91 -2.34
C2 -0.18 0.09 -0.14
O3 0.04 -0.03 -0.05
C4 0.04 0.01 -0.02
N5 0.00 0.01 0.03
C6 0.01 0.00 0.01
C7 -0.01 0.00 0.00
F8 0.00 0.00 0.00
H9 2.65 -1.10 2.79
H10 -0.12 0.02 -0.12
H11 -0.12 0.08 -0.15
H12 0.00 0.01 0.00
H13 -0.01 0.01 0.00
H14 0.00 0.00 -0.01
H15 0.00 -0.01 0.00
H16 0.00 0.01 0.00

CC#CC(CC)(OC)OC

Positions:
C1 -0.52 -1.72 -3.26
C2 -0.28 -0.99 -2.02
C3 -0.10 -0.39 -0.99
C4 0.18 0.34 0.26
C5 1.29 -0.34 1.05
C6 0.94 -1.74 1.50
O7 -1.05 0.36 0.96
C8 -1.01 1.01 2.22
O9 0.64 1.64 0.01
C10 -0.23 2.44 -0.78
H11 0.12 -1.34 -4.06
H12 -1.55 -1.61 -3.58
H13 -0.31 -2.78 -3.13
H14 1.54 0.30 1.89
H15 2.17 -0.35 0.40
H16 1.77 -2.19 2.05
H17 0.70 -2.38 0.65
H18 -0.11 -1.73 2.29
H19 -0.53 1.99 2.14
H20 -2.04 1.13 2.53
H21 -0.48 0.41 2.96
H22 0.23 3.42 -0.84
H23 -0.33 2.02 -1.79
H24 -1.22 2.51 -0.33

Forces:
C1 0.01 -0.03 0.00
C2 -0.01 -0.03 -0.06
C3 0.01 0.03 0.06
C4 -0.07 0.00 -0.02
C5 -0.17 -0.03 0.15
C6 -2.64 0.11 2.02
O7 0.02 0.04 -0.02
C8 0.00 0.02 0.00
O9 0.03 -0.02 0.02
C10 -0.03 0.01 0.00
H11 0.00 0.00 0.01
H12 0.00 0.01 0.00
H13 0.00 0.03 0.00
H14 0.01 0.01 0.01
H15 0.00 -0.05 0.00
H16 -0.15 0.01 0.13
H17 -0.18 0.00 0.10
H18 3.17 -0.08 -2.38
H19 0.00 0.00 0.00
H20 0.00 0.00 0.00
H21 0.00 0.00 0.00
H22 0.00 0.00 0.00
H23 0.00 0.00 0.00
H24 0.01 0.00 0.00